# Computed conformers (isolated molecules, atoms numbered as in the SMILES, hydrogens last, machine-learned potential, ±0.1 kcal/mol)

## C#CCNC(=O)NB(O)O

conformer: shape, ΔE (kcal/mol)
1: C2-C3-N4-C5 103°; C3-N4-C5-O6 9°; N4-C5-N7-B8 5°; C5-N7-B8-O9 179°; N7-B8-O9-H16 0°; hydrogen bond N4-H···O10 1.97 Å, 0.00
2: C2-C3-N4-C5 -178°; C3-N4-C5-O6 -6°; N4-C5-N7-B8 28°; C5-N7-B8-O9 -3°; N7-B8-O9-H16 7°, 0.95
3: C2-C3-N4-C5 99°; C3-N4-C5-O6 10°; N4-C5-N7-B8 3°; C5-N7-B8-O9 0°; N7-B8-O9-H16 179°; hydrogen bond N4-H···O9 1.99 Å, 1.80
4: C2-C3-N4-C5 99°; C3-N4-C5-O6 12°; N4-C5-N7-B8 7°; C5-N7-B8-O9 -3°; N7-B8-O9-H16 179°; hydrogen bond N4-H···O9 1.99 Å, 1.80
5: C2-C3-N4-C5 -180°; C3-N4-C5-O6 -7°; N4-C5-N7-B8 26°; C5-N7-B8-O9 0°; N7-B8-O9-H16 9°, 4.35

## C#CCNC(=O)NBr

1: C2-C3-N4-C5 168°; C3-N4-C5-O6 -5°; N4-C5-N7-Br8 32°, 0.00
2: C2-C3-N4-C5 105°; C3-N4-C5-O6 10°; N4-C5-N7-Br8 -30°, 0.14
3: C2-C3-N4-C5 -179°; C3-N4-C5-O6 10°; N4-C5-N7-Br8 -166°, 2.47
4: C2-C3-N4-C5 88°; C3-N4-C5-O6 14°; N4-C5-N7-Br8 -164°, 2.55
5: C2-C3-N4-C5 -71°; C3-N4-C5-O6 -172°; N4-C5-N7-Br8 170°, 3.22

## C#CCNC(=O)NC#CC

1: C2-C3-N4-C5 172°; C3-N4-C5-O6 -5°; N4-C5-N7-C8 0°, 0.00
2: C2-C3-N4-C5 99°; C3-N4-C5-O6 11°; N4-C5-N7-C8 1°, 0.01
3: C2-C3-N4-C5 177°; C3-N4-C5-O6 -9°; N4-C5-N7-C8 176°, 4.28
4: C2-C3-N4-C5 91°; C3-N4-C5-O6 13°; N4-C5-N7-C8 -175°, 4.33
5: C2-C3-N4-C5 77°; C3-N4-C5-O6 156°; N4-C5-N7-C8 -177°, 5.10

## C#CCNC(=O)NC#N

1: C2-C3-N4-C5 96°; C3-N4-C5-O6 10°; N4-C5-N7-C8 3°, 0.00
2: C2-C3-N4-C5 178°; C3-N4-C5-O6 0°; N4-C5-N7-C8 1°, 0.02
3: C2-C3-N4-C5 173°; C3-N4-C5-O6 -7°; N4-C5-N7-C8 177°, 3.99
4: C2-C3-N4-C5 73°; C3-N4-C5-O6 159°; N4-C5-N7-C8 -177°, 4.32
5: C2-C3-N4-C5 142°; C3-N4-C5-O6 -157°; N4-C5-N7-C8 35°, 4.55

## C#CCNC(=O)NC(C)(C)C

1: C2-C3-N4-C5 88°; C3-N4-C5-O6 15°; N4-C5-N7-C8 -169°; C5-N7-C8-C9 176°, 0.00
2: C2-C3-N4-C5 -178°; C3-N4-C5-O6 -11°; N4-C5-N7-C8 170°; C5-N7-C8-C9 -177°, 0.07
3: C2-C3-N4-C5 80°; C3-N4-C5-O6 156°; N4-C5-N7-C8 -171°; C5-N7-C8-C9 58°, 0.63

## C#CCNC(=O)NC(C)C

1: C2-C3-N4-C5 88°; C3-N4-C5-O6 15°; N4-C5-N7-C8 -168°; C5-N7-C8-C9 72°, 0.00
2: C2-C3-N4-C5 -179°; C3-N4-C5-O6 -11°; N4-C5-N7-C8 168°; C5-N7-C8-C9 164°, 0.03
3: C2-C3-N4-C5 80°; C3-N4-C5-O6 157°; N4-C5-N7-C8 -171°; C5-N7-C8-C9 -161°, 0.63
4: C2-C3-N4-C5 -70°; C3-N4-C5-O6 -177°; N4-C5-N7-C8 176°; C5-N7-C8-C9 79°, 1.16
5: C2-C3-N4-C5 179°; C3-N4-C5-O6 -11°; N4-C5-N7-C8 24°; C5-N7-C8-C9 -172°, 1.34